Tautomers, calculated (gas phase, 298.15 K, machine-learned potential, ±0.02 eV)

{"tautomer_a": "N#CCCC(=O)CC(F)F", "tautomer_b": "N#CCC=C(O)CC(F)F", "delta_h_a_to_b_ev": 0.417, "delta_g_a_to_b_ev": 0.437, "b_at_equilibrium": "<1"}
{"tautomer_a": "N#CCCC(O)=CC(F)F", "tautomer_b": "N#CCC=C(O)CC(F)F", "delta_h_a_to_b_ev": 0.011, "delta_g_a_to_b_ev": -0.001, "b_at_equilibrium": 51}